Computed reaction thermochemistry (isolated molecules, 298.15 K, ±0.5 to 1.1 kcal/mol):

| reaction | type | heat of reaction (kcal/mol) |
| --- | --- | --- |
| COc1cccc(S)n1 + ClCl -> Sc1cccc(OCCl)n1 + Cl | chlorination of a saturated carbon | -29.4 |
| CCCC=CC1CC1 + ClCl -> CC(Cl)CC=CC1CC1 + Cl | chlorination of a saturated carbon | -32.3 |
| CS(=O)(=O)C1CCN(S(C)(=O)=O)C1 + ClCl -> CS(=O)(=O)C1CN(S(C)(=O)=O)CC1Cl + Cl | chlorination of a saturated carbon | -27.4 |
| CC1(C(=O)Nc2ccc3cccnc3c2)CCCC1O + ClCl -> CC1(C(=O)Nc2ccc3cc(Cl)cnc3c2)CCCC1O + Cl | chlorination of the aromatic ring | -28.9 |
| COC(=O)C1CCC2CCCC21 + ClCl -> O=C(OCCl)C1CCC2CCCC21 + Cl | chlorination of a saturated carbon | -26.9 |
| C=CC(OC#N)C(C)C + Br -> CC(C)C(OC#N)C(C)Br | addition of hydrogen bromide to the C=C bond | -17.3 |
| C#CCC=C=CCC1CC1 + [H][H] -> C#CCC=C=CCCCC | opening of the three-membered ring with hydrogen | -36.4 |
| O=CCC#CCBr + O -> OC(O)CC#CCBr | hydration of the carbonyl group | -9.5 |